A distorted molecule, calculated positions (bohr), displacements from the relaxed shape (bohr), forces (hartree/bohr, ±0.00018) and work on the way back, half of force times distance (hartree). Atoms in the order of the SMILES, hydrogens last

COCCBOc1ccccc1

Positions:
C1 4.712 4.387 -4.159
O2 4.227 2.335 -2.617
C3 5.433 2.460 -0.178
C4 4.490 0.174 1.417
B5 1.523 0.078 1.458
O6 0.276 -2.126 1.297
C7 -2.290 -2.382 1.063
C8 -3.632 -0.860 -0.807
C9 -6.306 -1.138 -0.545
C10 -7.513 -2.909 0.983
C11 -6.036 -4.401 2.706
C12 -3.455 -4.042 2.674
H13 3.777 4.044 -5.983
H14 4.215 6.038 -3.236
H15 6.706 4.631 -4.416
H16 4.782 4.286 0.725
H17 7.504 2.399 -0.501
H18 5.242 0.393 3.230
H19 5.440 -1.584 0.502
H20 0.433 1.960 1.720
H21 -2.829 0.385 -1.919
H22 -7.327 -0.177 -1.999
H23 -9.522 -3.126 0.935
H24 -7.050 -5.565 3.906
H25 -2.254 -5.207 4.077

Displacements:
C1 -0.066 0.022 -0.029
O2 0.066 0.055 -0.023
C3 0.084 0.031 0.022
C4 0.031 -0.002 0.094
B5 0.021 -0.028 0.074
O6 -0.033 0.025 0.154
C7 -0.003 -0.044 -0.015
C8 0.062 0.056 -0.189
C9 0.001 0.062 0.129
C10 -0.018 -0.014 0.038
C11 0.020 -0.080 0.085
C12 -0.011 0.013 -0.016
H13 -0.033 -0.078 -0.060
H14 0.050 -0.099 0.022
H15 -0.111 0.167 0.048
H16 -0.017 0.088 -0.005
H17 0.099 -0.052 -0.059
H18 0.075 0.030 -0.030
H19 0.202 -0.014 -0.053
H20 0.169 -0.012 0.021
H21 -0.085 0.010 -0.036
H22 0.081 -0.079 -0.006
H23 0.002 -0.017 0.038
H24 -0.085 0.078 0.024
H25 0.040 -0.062 0.102

Forces:
C1 0.0118 -0.0231 -0.0167
O2 -0.0053 -0.0275 0.0210
C3 -0.0181 0.0065 -0.0039
C4 0.0160 -0.0194 -0.0643
B5 0.0149 -0.0028 -0.0015
O6 0.0065 -0.0144 -0.0046
C7 -0.0025 0.0455 -0.0383
C8 -0.0576 -0.1019 0.1216
C9 0.0255 -0.0061 -0.0295
C10 0.0320 -0.0072 0.0207
C11 -0.0144 0.0515 -0.0540
C12 0.0173 -0.0404 0.0421
H13 0.0025 0.0070 0.0092
H14 -0.0245 0.0398 0.0126
H15 0.0185 -0.0041 -0.0104
H16 0.0134 -0.0154 -0.0058
H17 -0.0095 0.0048 0.0076
H18 0.0122 0.0018 0.0327
H19 -0.0200 0.0253 0.0191
H20 -0.0131 0.0149 0.0013
H21 0.0411 0.0576 -0.0548
H22 -0.0140 0.0083 -0.0004
H23 -0.0071 0.0008 -0.0009
H24 -0.0080 -0.0262 0.0243
H25 -0.0173 0.0248 -0.0274

Work:
C1 0.0004
O2 0.0012
C3 0.0007
C4 0.0028
B5 -0.0001
O6 0.0006
C7 0.0007
C8 0.0161
C9 0.0021
C10 -0.0002
C11 0.0045
C12 0.0007
H13 0.0006
H14 0.0024
H15 0.0016
H16 0.0008
H17 0.0008
H18 0.0000
H19 0.0027
H20 0.0012
H21 0.0005
H22 0.0009
H23 0.0000
H24 0.0004
H25 0.0025

Sum of the work: 0.0439 hartree. Energy above the relaxed shape: 0.0437 hartree